# Computed bond lengths and angles (gas phase, atoms numbered as in the SMILES, hydrogens last)

## O=C(Oc1ncnc2ccccc12)[C@@H]1CCNC1

bond: length (Å)
- O1=C2: 1.196
- C2-O3: 1.376
- O3-C4: 1.379
- C4:N5: 1.296
- N5:C6: 1.362
- C6:N7: 1.307
- N7:C8: 1.365
- C8:C9: 1.413
- C9:C10: 1.372
- C10:C11: 1.414
- C11:C12: 1.371
- C12:C13: 1.412
- C2-C14: 1.499
- C14-C15: 1.535
- C15-C16: 1.534
- C16-N17: 1.463
- N17-C18: 1.459
- C13:C4: 1.413
- C18-C14: 1.568
- C13:C8: 1.411

angle: value (degrees)
- O1-C2-O3: 122.6
- O1-C2-C14: 127.7
- O3-C2-C14: 109.7
- C2-O3-C4: 115.8
- O3-C4-N5: 117.5
- O3-C4-C13: 118.2
- N5-C4-C13: 124.3
- C4-N5-C6: 115.6
- N5-C6-N7: 127.5
- C6-N7-C8: 116.3
- N7-C8-C9: 119.5
- N7-C8-C13: 121.5
- C9-C8-C13: 119.0
- C8-C9-C10: 119.7

## C/N=C\C=C\C(F)F

bond: length (Å)
- C1-N2: 1.458
- N2=C3: 1.275
- C3-C4: 1.465
- C4=C5: 1.336
- C5-C6: 1.486
- C6-F7: 1.360
- C6-F8: 1.360

angle: value (degrees)
- C1-N2-C3: 118.4
- N2-C3-C4: 127.6
- C3-C4-C5: 121.4
- C4-C5-C6: 122.2
- C5-C6-F7: 110.0
- C5-C6-F8: 110.0
- F7-C6-F8: 106.6

## CC(=O)[C@@H]1OS[C@@](Nc2ccccc2)(S(C)(=O)=O)[C@@H]1C

bond: length (Å)
- C1-C2: 1.499
- C2=O3: 1.210
- C2-C4: 1.520
- C4-O5: 1.431
- O5-S6: 1.664
- S6-C7: 1.826
- C7-N8: 1.443
- N8-C9: 1.423
- C9:C10: 1.396
- C10:C11: 1.390
- C11:C12: 1.391
- C12:C13: 1.391
- C13:C14: 1.391
- C7-S15: 1.861
- S15-C16: 1.767
- S15=O17: 1.436
- S15=O18: 1.440
- C7-C19: 1.558
- C19-C20: 1.524
- C19-C4: 1.533
- C14:C9: 1.396

angle: value (degrees)
- C1-C2-O3: 123.5
- C1-C2-C4: 118.2
- O3-C2-C4: 118.3
- C2-C4-O5: 109.9
- C2-C4-C19: 113.8
- O5-C4-C19: 105.4
- C4-O5-S6: 107.3
- O5-S6-C7: 95.5
- S6-C7-N8: 115.7
- S6-C7-S15: 109.8
- S6-C7-C19: 103.7
- N8-C7-S15: 109.9
- N8-C7-C19: 111.7
- S15-C7-C19: 105.5